Enthalpies of homolysis of COc1cc(OC)nc(OC(C)=O)c1, computed (gas phase, 298.15 K, ±2 kJ/mol):

| bond | radicals formed | enthalpy of homolysis (kJ/mol) |
| --- | --- | --- |
| C-O | COc1cc([O])nc(OC(C)=O)c1 + methyl radical, [CH3] | 306 |
| C-O | methyl radical, [CH3] + COc1cc([O])cc(OC(C)=O)n1 | 309 |
| C-O | COc1cc([O])nc(OC)c1 + acetyl radical, C[C]=O | 321 |
| C-C | COc1cc(OC)nc(O[C]=O)c1 + methyl radical, [CH3] | 385 |
| C-H | [CH2]C(=O)Oc1cc(OC)cc(OC)n1 + hydrogen atom, [H] | 413 |
| C-H | [CH2]Oc1cc(OC)nc(OC(C)=O)c1 + hydrogen atom, [H] | 413 |
| C-H | [CH2]Oc1cc(OC)cc(OC(C)=O)n1 + hydrogen atom, [H] | 413 |
| C-O | COc1c[c]nc(OC)c1 + CC([O])=O | 415 |
| C-O | methoxy radical, C[O] + COc1c[c]cc(OC(C)=O)n1 | 436 |
| C-O | COc1c[c]nc(OC(C)=O)c1 + methoxy radical, C[O] | 442 |
| C-H | COc1[c]c(OC)nc(OC(C)=O)c1 + hydrogen atom, [H] | 485 |
| C-H | COc1[c]c(OC(C)=O)nc(OC)c1 + hydrogen atom, [H] | 487 |